## Tautomers, computed (isolated molecules, 298.15 K, machine-learned potential, ±0.02 eV)

{"tautomer_a": "NCC1C=C(O)N(Br)CC1", "tautomer_b": "NCC1CCN(Br)C(=O)C1", "delta_h_a_to_b_ev": -0.881, "delta_g_a_to_b_ev": -0.889}
{"tautomer_a": "NCC1C=C(O)N(C(=O)O)CC1", "tautomer_b": "NCC1CCN(C(=O)O)C(=O)C1", "delta_h_a_to_b_ev": -0.818, "delta_g_a_to_b_ev": -0.826}